**Proton affinities, calculated (isolated molecules, 298.15 K, ±1.9 kJ/mol)**

CNc1cnc[nH]1:

{"ion_formed": "CNc1c[nH+]c[nH]1", "atom": "N", "proton_affinity_kj_per_mol": 975.2}
{"ion_formed": "C[NH2+]c1cnc[nH]1", "atom": "N", "proton_affinity_kj_per_mol": 869.9}

CNc1cnccn1:

{"ion_formed": "CNc1c[nH+]ccn1", "atom": "N", "proton_affinity_kj_per_mol": 924.9}
{"ion_formed": "CNc1cncc[nH+]1", "atom": "N", "proton_affinity_kj_per_mol": 924.0}
{"ion_formed": "C[NH2+]c1cnccn1", "atom": "N", "proton_affinity_kj_per_mol": 871.6}

CNc1cncnc1:

{"ion_formed": "CNc1cnc[nH+]c1", "atom": "N", "proton_affinity_kj_per_mol": 930.8}
{"ion_formed": "C[NH2+]c1cncnc1", "atom": "N", "proton_affinity_kj_per_mol": 857.0}

CNc1cnn[nH]1:

{"ion_formed": "CNc1c[nH+]n[nH]1", "atom": "N", "proton_affinity_kj_per_mol": 935.7}
{"ion_formed": "CNc1cn[nH+][nH]1", "atom": "N", "proton_affinity_kj_per_mol": 905.0}
{"ion_formed": "C[NH2+]c1cnn[nH]1", "atom": "N", "proton_affinity_kj_per_mol": 824.9}

CNc1cnnn1C#N:

{"ion_formed": "CNc1c[nH+]nn1C#N", "atom": "N", "proton_affinity_kj_per_mol": 870.0}
{"ion_formed": "C[NH2+]c1cnnn1C#N", "atom": "N", "proton_affinity_kj_per_mol": 781.3}

CNc1cnnnc1:

{"ion_formed": "CNc1cn[nH+]nc1", "atom": "N", "proton_affinity_kj_per_mol": 958.4}
{"ion_formed": "CNc1cnn[nH+]c1", "atom": "N", "proton_affinity_kj_per_mol": 913.7}
{"ion_formed": "C[NH2+]c1cnnnc1", "atom": "N", "proton_affinity_kj_per_mol": 804.7}